Reaction enthalpies from bond strengths (calculated, gas phase, 298.15 K, bond dissociation enthalpies in kJ/mol, ±2 kJ/mol)

CCc1ccc(CO)nn1 + ammonia (N) -> NCO + CCc1cccnn1
Broken: C-C in CCc1ccc(CO)nn1 414.2, N-H in ammonia (N) 448.6
Formed: C-N in NCO 368.7, C-H in CCc1cccnn1 455.2
ΔH = 862.8 - 823.9 = 38.9 kJ/mol

CC(=O)C(C)=S + ammonia (N) -> methylamine (CN) + CC(=O)C=S
Broken: C-C in CC(=O)C(C)=S 343.5, N-H in ammonia (N) 448.6
Formed: C-N in methylamine (CN) 352.4, C-H in CC(=O)C=S 368.8
ΔH = 792.1 - 721.2 = 70.9 kJ/mol